Effects of one substituent, calculated (isolated molecules, 298.15 K, machine-learned potential, ±0.02 eV)

Bond dissociation enthalpy

| substituent | molecule | product | bond dissociation enthalpy (eV) |
| --- | --- | --- | --- |
| hydroxy | Oc1ccc2ccc(Cc3ccccc3)nc2c1 | Oc1[c]c2nc(Cc3ccccc3)ccc2cc1 + [H] | 5.018 |
| fluoro | Fc1ccc2ccc(Cc3ccccc3)nc2c1 | Fc1[c]c2nc(Cc3ccccc3)ccc2cc1 + [H] | 5.096 |
| chloro | Clc1ccc2ccc(Cc3ccccc3)nc2c1 | Clc1[c]c2nc(Cc3ccccc3)ccc2cc1 + [H] | 5.054 |
| amino | Nc1ccc2ccc(Cc3ccccc3)nc2c1 | Nc1[c]c2nc(Cc3ccccc3)ccc2cc1 + [H] | 5.013 |
| mercapto | Sc1ccc2ccc(Cc3ccccc3)nc2c1 | Sc1[c]c2nc(Cc3ccccc3)ccc2cc1 + [H] | 4.985 |
| methyl | Cc1ccc2ccc(Cc3ccccc3)nc2c1 | Cc1[c]c2nc(Cc3ccccc3)ccc2cc1 + [H] | 4.977 |
| bromo | Brc1ccc2ccc(Cc3ccccc3)nc2c1 | Brc1[c]c2nc(Cc3ccccc3)ccc2cc1 + [H] | 5.032 |
| H | c1ccc(Cc2ccc3ccccc3n2)cc1 | [c]1cccc2ccc(Cc3ccccc3)nc12 + [H] | 4.977 |

Proton affinity

| substituent | molecule | product | proton affinity (eV) |
| --- | --- | --- | --- |
| methyl | Cc1cc(O)[nH]n1 | Cc1cc(O)[nH][nH+]1 | 9.610 |
| vinyl | C=Cc1cc(O)[nH]n1 | C=Cc1cc(O)[nH][nH+]1 | 9.541 |
| cyano | N#Cc1cc(O)[nH]n1 | N#Cc1cc(O)[nH][nH+]1 | 8.760 |
| carboxy | O=C(O)c1cc(O)[nH]n1 | O=C(O)c1cc(O)[nH][nH+]1 | 9.209 |
| acetyl | CC(=O)c1cc(O)[nH]n1 | CC(=O)c1cc(O)[nH][nH+]1 | 9.281 |
| methoxycarbonyl | COC(=O)c1cc(O)[nH]n1 | COC(=O)c1cc(O)[nH][nH+]1 | 9.411 |
| chloro | Oc1cc(Cl)n[nH]1 | Oc1cc(Cl)[nH+][nH]1 | 9.184 |
| methylsulfonyl | CS(=O)(=O)c1cc(O)[nH]n1 | CS(=O)(=O)c1cc(O)[nH][nH+]1 | 9.081 |
| methylthio | CSc1cc(O)[nH]n1 | CSc1cc(O)[nH][nH+]1 | 9.547 |
| ethynyl | C#Cc1cc(O)[nH]n1 | C#Cc1cc(O)[nH][nH+]1 | 9.387 |
| mercapto | Oc1cc(S)n[nH]1 | Oc1cc(S)[nH+][nH]1 | 9.383 |
| dimethylamino | CN(C)c1cc(O)[nH]n1 | CN(C)c1cc(O)[nH][nH+]1 | 9.998 |
| H | Oc1ccn[nH]1 | Oc1cc[nH+][nH]1 | 9.420 |
| amino | Nc1cc(O)[nH]n1 | Nc1cc(O)[nH][nH+]1 | 9.749 |
| tert-butyl | CC(C)(C)c1cc(O)[nH]n1 | CC(C)(C)c1cc(O)[nH][nH+]1 | 9.758 |
| carbamoyl | NC(=O)c1cc(O)[nH]n1 | NC(=O)c1cc(O)[nH][nH+]1 | 9.257 |
| isopropyl | CC(C)c1cc(O)[nH]n1 | CC(C)c1cc(O)[nH][nH+]1 | 9.693 |
| ethyl | CCc1cc(O)[nH]n1 | CCc1cc(O)[nH][nH+]1 | 9.659 |
| acetamido | CC(=O)Nc1cc(O)[nH]n1 | CC(=O)Nc1cc(O)[nH][nH+]1 | 9.776 |
| nitro | O=[N+]([O-])c1cc(O)[nH]n1 | O=[N+]([O-])c1cc(O)[nH][nH+]1 | 8.730 |
| methoxy | COc1cc(O)[nH]n1 | COc1cc(O)[nH][nH+]1 | 9.579 |
| acetoxy | CC(=O)Oc1cc(O)[nH]n1 | CC(=O)Oc1cc(O)[nH][nH+]1 | 9.610 |
| fluoro | Oc1cc(F)n[nH]1 | Oc1cc(F)[nH+][nH]1 | 9.049 |
| hydroxymethyl | OCc1cc(O)[nH]n1 | OCc1cc(O)[nH][nH+]1 | 9.666 |
| phenyl | Oc1cc(-c2ccccc2)n[nH]1 | Oc1cc(-c2ccccc2)[nH+][nH]1 | 9.663 |
| aminomethyl | NCc1cc(O)[nH]n1 | NCc1cc(O)[nH][nH+]1 | 9.861 |
| formyl | O=Cc1cc(O)[nH]n1 | O=Cc1cc(O)[nH][nH+]1 | 9.092 |
| benzyl | Oc1cc(Cc2ccccc2)n[nH]1 | Oc1cc(Cc2ccccc2)[nH+][nH]1 | 9.804 |
| bromo | Oc1cc(Br)n[nH]1 | Oc1cc(Br)[nH+][nH]1 | 9.228 |
| trifluoromethyl | Oc1cc(C(F)(F)F)n[nH]1 | Oc1cc(C(F)(F)F)[nH+][nH]1 | 8.950 |